Bond strengths (calculated, isolated molecules, 298.15 K, ±0.02 eV)

**N#CC=C=Cc1ccc(N)cc1**

bond: radicals formed, bond dissociation enthalpy (eV)
C-C: [C]#N + [CH]=C=Cc1ccc(N)cc1, 4.440
C-C: [CH]=C=CC#N + Nc1cc[c]cc1, 4.119
C-N: N#CC=C=Cc1cc[c]cc1 + [NH2], 4.564
C-H: N#C[C]=C=Cc1ccc(N)cc1 + [H], 3.461
C-H: N#CC=C=[C]c1ccc(N)cc1 + [H], 3.555
C-H: N#CC=C=Cc1[c]cc(N)cc1 + [H], 4.904
C-H: N#CC=C=Cc1c[c]c(N)cc1 + [H], 4.918
N-H: N#CC=C=Cc1ccc([NH])cc1 + [H], 3.916

**N#CCC=C=CC1CCC1**

C-C: [C]#N + [CH2]C=C=CC1CCC1, 4.635
C-C: [CH2]C#N + [CH]=C=CC1CCC1, 3.076
C-C: [CH]=C=CCC#N + [CH]1CCC1, 3.535
C-H: N#C[CH]C=C=CC1CCC1 + [H], 3.549
C-H: N#CC[C]=C=CC1CCC1 + [H], 3.923
C-H: N#CCC=C=[C]C1CCC1 + [H], 3.809
C-H: N#CCC=C=C[C]1CCC1 + [H], 3.744
C-H: N#CCC=C=CC1[CH]CC1 + [H], 4.369
C-H: N#CCC=C=CC1C[CH]C1 + [H], 4.358

**N#Cc1ccc(C=C=CCF)cc1**

C-C: [C]#N + FCC=C=Cc1cc[c]cc1, 5.815
C-C: N#Cc1cc[c]cc1 + [CH]=C=CCF, 4.184
C-C: [CH]=C=Cc1ccc(C#N)cc1 + [CH2]F, 3.218
C-F: [CH2]C=C=Cc1ccc(C#N)cc1 + [F], 4.286
C-H: N#Cc1[c]cc(C=C=CCF)cc1 + [H], 4.967
C-H: N#Cc1c[c]c(C=C=CCF)cc1 + [H], 4.930
C-H: N#Cc1ccc([C]=C=CCF)cc1 + [H], 3.794
C-H: N#Cc1ccc(C=C=[C]CF)cc1 + [H], 3.653
C-H: N#Cc1ccc(C=C=C[CH]F)cc1 + [H], 3.811

**N#Cc1ccc(C=C=CF)cc1**

C-C: [C]#N + FC=C=Cc1cc[c]cc1, 5.795
C-C: N#Cc1cc[c]cc1 + [CH]=C=CF, 4.120
C-F: [CH]=C=Cc1ccc(C#N)cc1 + [F], 3.946
C-H: N#Cc1[c]cc(C=C=CF)cc1 + [H], 4.970
C-H: N#Cc1c[c]c(C=C=CF)cc1 + [H], 4.934
C-H: N#Cc1ccc([C]=C=CF)cc1 + [H], 3.708
C-H: N#Cc1ccc(C=C=[C]F)cc1 + [H], 4.182